# Calculated binding of pairs of molecules (isolated molecules, best geometry found, against the relaxed molecules far apart, ±0.4 kJ/mol)

{"pair": "CON1CC1 with ethylene oxide, C1CO1", "interaction_energy_kj_per_mol": -17.8, "closest_contact": "H···O 2.32 Å"}
{"pair": "O=C=NCCCl with hydrogen cyanide, C#N", "interaction_energy_kj_per_mol": -18.9, "closest_contact": "H···N 2.54 Å"}
{"pair": "O=CC(=O)S with ethanol, CCO", "interaction_energy_kj_per_mol": -20.9, "closest_contact": "C···O 2.66 Å"}
{"pair": "C=NC[S@@](C)=O with ethanol, CCO", "interaction_energy_kj_per_mol": -34.3, "closest_contact": "N···H 1.95 Å"}